Calculated enthalpies of isomers (isolated molecules, 298.15 K)

C6H15N3 (±0.4 kcal/mol):

isomer,enthalpy above the lowest of these (kcal/mol)
CN(C)[C@H]1C[N@@]1N(C)C,58.8
CCN1CCN(N)CC1,26.2
CN1CCN(CN)CC1,10.7
NCN1CCC(N)CC1,0.0

C7H11NO3 (±0.2 kcal/mol):

isomer,enthalpy above the lowest of these (kcal/mol)
COC(=O)/C(=N\O)C1CCC1,1.0
COC(=O)/C(=N/O)C1CCC1,0.0

C11H10 (±0.5 kcal/mol):

isomer,enthalpy above the lowest of these (kcal/mol)
C#CCc1ccc(C=C)cc1,62.1
Cc1ccc2ccccc2c1,0.0

C8H19N3 (±0.5 kcal/mol):

isomer,enthalpy above the lowest of these (kcal/mol)
CN(C)N1CCC(CN)CC1,22.8
CN(C)C1CCN(CN)CC1,7.7
CN(C)[C@H]1CCC[C@@H](CN)N1,0.0